**Reaction thermochemistry, calculated (gas phase, 298.15 K, machine-learned potential, ±0.8 kcal/mol)**

reaction	type	reaction enthalpy (kcal/mol)	Gibbs energy of reaction (kcal/mol)	log10 K
CC(=O)CCc1cccc(C2CC2)c1 + ClCl → CC(=O)CCc1ccc(Cl)c(C2CC2)c1 + Cl	chlorination of the aromatic ring	-29.5	-28.9	21.2
CC(=O)CCc1cccc(C2CC2)c1 + O[N+](=O)[O-] → CC(=O)CCc1cccc(C2CC2)c1[N+](=O)[O-] + O	nitration of the aromatic ring with nitric acid	-28.4	-27.1	19.9
CC(=O)CCc1cccc(C2CC2)c1 + O → CC(O)(O)CCc1cccc(C2CC2)c1	hydration of the carbonyl group	-4.9	7.3	-5.3
CC(=O)CCc1cccc(C2CC2)c1 + ClCl → CC(=O)CCc1cccc(C2(Cl)CC2)c1 + Cl	chlorination of a saturated carbon	-28.6	-27.8	20.4
CC(=O)CCc1cccc(C2CC2)c1 + O[N+](=O)[O-] → CC(=O)CCc1ccc([N+](=O)[O-])c(C2CC2)c1 + O	nitration of the aromatic ring with nitric acid	-28.6	-27.1	19.9
CC(=O)CCc1cccc(C2CC2)c1 + ClCl → CC(=O)CCc1cc(Cl)cc(C2CC2)c1 + Cl	chlorination of the aromatic ring	-30.4	-29.7	21.8
CC(=O)CCc1cccc(C2CC2)c1 + CN → CN=C(C)CCc1cccc(C2CC2)c1 + O	imine formation with methylamine	0.9	2.1	-1.5
CC(=O)CCc1cccc(C2CC2)c1 + C → CC(C)=O + CCc1cccc(C2CC2)c1	exchange of groups with methane	3.0	-0.1	0.1